**Bond strengths, calculated (gas phase, 298.15 K, some bonds left out, from a machine-learned potential, ±0.5 kcal/mol)**

**C#CCC=CCF**

bond: radicals formed | bond dissociation enthalpy (kcal/mol)
- C-H: [C]#CCC=CCF + [H] | 133.3
- C-H: C#CCC=[C]CF + [H] | 111.4
- C-C: [C]#C + [CH2]C=CCF | 110.4
- C-H: C#CC[C]=CCF + [H] | 110.2
- C-C: [CH]=CCC#C + [CH2]F | 103.4
- C-F: C#CCC=C[CH2] + [F] | 97.8
- C-C: C#C[CH2] + [CH]=CCF | 90.5
- C-H: C#CCC=C[CH]F + [H] | 84.7
- C-H: C#C[CH]C=CCF + [H] | 79.1

**CC(=O)On1cccc1**

- C-H: CC(=O)On1[c]ccc1 + [H] | 121.5
- C-H: CC(=O)On1c[c]cc1 + [H] | 119.3
- C-H: [CH2]C(=O)On1cccc1 + [H] | 98.7
- C-C: [CH3] + O=[C]On1cccc1 | 95.4
- C-O: C[C]=O + [O]n1cccc1 | 66.4
- N-O: CC([O])=O + C1=C[N]C=C1 | 42.2

**COCCCC(Br)c1ccco1**

- C-H: COCCCC(Br)c1[c]cco1 + [H] | 120.1
- C-H: COCCCC(Br)c1c[c]co1 + [H] | 119.9
- C-H: COCCCC(Br)c1cc[c]o1 + [H] | 119.8
- C-C: COCCC[CH]Br + [c]1ccco1 | 110.0
- C-H: COC[CH]CC(Br)c1ccco1 + [H] | 99.5
- C-H: COCC[CH]C(Br)c1ccco1 + [H] | 98.3
- C-H: [CH2]OCCCC(Br)c1ccco1 + [H] | 96.3
- C-H: CO[CH]CCC(Br)c1ccco1 + [H] | 95.0
- C-C: [CH2]COC + [CH2]C(Br)c1ccco1 | 88.8
- C-C: [CH2]OC + [CH2]CC(Br)c1ccco1 | 87.2
- C-O: C[O] + [CH2]CCC(Br)c1ccco1 | 86.0
- C-H: COCCC[C](Br)c1ccco1 + [H] | 85.7
- C-O: [CH3] + [O]CCCC(Br)c1ccco1 | 83.9
- C-C: [CH2]CCOC + Br[CH]c1ccco1 | 77.2
- C-Br: COCCC[CH]c1ccco1 + [Br] | 55.9

**NC(F)C(=O)NCc1ccccc1**

- C-H: NC(F)C(=O)NCc1cc[c]cc1 + [H] | 112.8
- C-H: NC(F)C(=O)NCc1c[c]ccc1 + [H] | 112.6
- C-H: NC(F)C(=O)NCc1[c]cccc1 + [H] | 112.5
- N-H: NC(F)C(=O)[N]Cc1ccccc1 + [H] | 109.1
- C-F: N[CH]C(=O)NCc1ccccc1 + [F] | 104.5
- N-H: [NH]C(F)C(=O)NCc1ccccc1 + [H] | 101.8
- C-N: NC(F)[C]=O + [NH]Cc1ccccc1 | 99.5
- C-C: [CH2]NC(=O)C(N)F + [c]1ccccc1 | 96.1
- C-N: [NH2] + O=C([CH]F)NCc1ccccc1 | 88.4
- C-H: N[C](F)C(=O)NCc1ccccc1 + [H] | 88.4
- C-C: N[CH]F + O=[C]NCc1ccccc1 | 86.1
- C-N: [NH]C(=O)C(N)F + [CH2]c1ccccc1 | 85.4
- C-H: NC(F)C(=O)N[CH]c1ccccc1 + [H] | 82.5

**CCOc1ccccc1C**

- C-H: CCOc1cc[c]cc1C + [H] | 113.4
- C-H: CCOc1c[c]ccc1C + [H] | 112.6
- C-H: CCOc1ccc[c]c1C + [H] | 112.4
- C-H: CCOc1[c]cccc1C + [H] | 112.3
- C-C: CCOc1[c]cccc1 + [CH3] | 103.6
- C-H: [CH2]COc1ccccc1C + [H] | 102.8
- C-O: CC[O] + Cc1[c]cccc1 | 102.4
- C-H: C[CH]Oc1ccccc1C + [H] | 96.1
- C-H: [CH2]c1ccccc1OCC + [H] | 89.5
- C-C: [CH3] + [CH2]Oc1ccccc1C | 88.8
- C-O: [CH2]C + Cc1ccccc1[O] | 65.5

**N#Cc1cc2cccc(Cl)c2[nH]1**

- C-C: [C]#N + Clc1cccc2c[c][nH]c12 | 139.1
- C-H: N#Cc1[c]c2cccc(Cl)c2[nH]1 + [H] | 121.1
- C-H: N#Cc1cc2cc[c]c(Cl)c2[nH]1 + [H] | 114.9
- C-H: N#Cc1cc2[c]ccc(Cl)c2[nH]1 + [H] | 114.2
- C-H: N#Cc1cc2c[c]cc(Cl)c2[nH]1 + [H] | 113.5
- C-Cl: N#Cc1cc2ccc[c]c2[nH]1 + [Cl] | 98.4
- N-H: N#CC1=Cc2cccc(Cl)c2[N]1 + [H] | 95.8

**NC(=O)CCC(=O)NCO**

- N-H: [NH]C(=O)CCC(=O)NCO + [H] | 114.8
- N-H: NC(=O)CCC(=O)[N]CO + [H] | 109.5
- O-H: NC(=O)CCC(=O)NC[O] + [H] | 107.6
- C-N: [NH2] + O=[C]CCC(=O)NCO | 101.5
- C-N: NC(=O)CC[C]=O + [NH]CO | 100.3
- C-N: [NH]C(=O)CCC(N)=O + [CH2]O | 99.5
- C-H: NC(=O)C[CH]C(=O)NCO + [H] | 94.0
- C-H: NC(=O)[CH]CC(=O)NCO + [H] | 93.9
- C-O: [CH2]NC(=O)CCC(N)=O + [OH] | 92.7
- C-H: NC(=O)CCC(=O)N[CH]O + [H] | 92.5
- C-C: [CH2]CC(N)=O + O=[C]NCO | 92.4
- C-C: N[C]=O + [CH2]CC(=O)NCO | 90.7
- C-C: [CH2]C(N)=O + [CH2]C(=O)NCO | 86.0

**C=CC=C(C(=O)P(C)C)c1ccc([N+](=O)[O-])cc1**

- C-C: [CH]=C + [CH]=C(C(=O)P(C)C)c1ccc([N+](=O)[O-])cc1 | 116.4
- C-H: C=CC=C(C(=O)P(C)C)c1c[c]c([N+](=O)[O-])cc1 + [H] | 115.4
- C-C: C=CC=[C]C(=O)P(C)C + O=[N+]([O-])c1cc[c]cc1 | 114.6
- C-H: C=CC=C(C(=O)P(C)C)c1[c]cc([N+](=O)[O-])cc1 + [H] | 113.5
- C-H: [CH]=CC=C(C(=O)P(C)C)c1ccc([N+](=O)[O-])cc1 + [H] | 112.3
- C-H: C=C[C]=C(C(=O)P(C)C)c1ccc([N+](=O)[O-])cc1 + [H] | 101.1
- C-H: [CH2]P(C)C(=O)C(=CC=C)c1ccc([N+](=O)[O-])cc1 + [H] | 97.0
- C-H: C=[C]C=C(C(=O)P(C)C)c1ccc([N+](=O)[O-])cc1 + [H] | 96.7
- C-C: C=CC=[C]c1ccc([N+](=O)[O-])cc1 + CP(C)[C]=O | 80.8
- C-P: C=CC=C(C(=O)[P]C)c1ccc([N+](=O)[O-])cc1 + [CH3] | 72.9
- C-P: C=CC=C([C]=O)c1ccc([N+](=O)[O-])cc1 + C[P]C | 64.2